Enthalpies of isomers (calculated, isolated molecules, 298.15 K)

C10H13N (±0.5 kcal/mol):

isomer                      enthalpy above the lowest of these (kcal/mol)
C#C[C@H]1CC[C@@H](CC#N)CC1  20.6
C=CCc1ccc(CN)cc1            0.0

C8H16N2O (±0.2 kcal/mol):

isomer                 enthalpy above the lowest of these (kcal/mol)
CC(C)(C)C/N=C\CC(N)=O  5.1
CC(C)(C)C/N=C/CC(N)=O  0.0

C8H11NO2 (±0.2 kcal/mol):

isomer                           enthalpy above the lowest of these (kcal/mol)
C#C[C@@H]1C[C@H](N(C)C)C(=O)O1   0.3
C#C[C@@H]1C[C@@H](N(C)C)C(=O)O1  0.0

C8H13NO2 (±0.5 kcal/mol):

isomer                         enthalpy above the lowest of these (kcal/mol)
C=C(C)[C@@H]1C(=O)N[C@H]1COC   46.0
CC[C@@H]1CCN(C=O)C(=O)C1       0.0
CCOc1cc[nH]c1OCC               46.6
CC(=O)N[C@@H]1CC[C@@H]1C(C)=O  19.6
C=C(C)CC(=O)/N=C/CCO           37.9